# Conformers, calculated (gas phase, atoms numbered as in the SMILES, hydrogens last, ±0.004 eV)

## CS(=O)(=O)[C@@H]1C[C@H](C=O)CN1

| conformer | shape | relative energy (eV) |
| --- | --- | --- |
| 1 | C1-S2-C5-C6 -51°; C6-C7-C8-O9 30° | 0.000 |
| 2 | C1-S2-C5-C6 -70°; C6-C7-C8-O9 40° | 0.004 |
| 3 | C1-S2-C5-C6 -79°; C6-C7-C8-O9 126° | 0.009 |
| 4 | C1-S2-C5-C6 -84°; C6-C7-C8-O9 -156° | 0.047 |
| 5 | C1-S2-C5-C6 -176°; C6-C7-C8-O9 123° | 0.069 |

## CS(=O)(=O)[C@@H]1C[C@@H](C=O)N[C@@H]2[C@@H]1CCCCN[C@@H]2C#N

| conformer | shape | relative energy (eV) |
| --- | --- | --- |
| 1 | C1-S2-C5-C6 -50°; C6-C7-C8-O9 -15°; S2 on C5 axial; C8 on C7 equatorial; C18 on C11 equatorial; C13 on C12 equatorial | 0.000 |
| 2 | C1-S2-C5-C6 -76°; C6-C7-C8-O9 139° | 0.005 |
| 3 | C1-S2-C5-C6 -136°; C6-C7-C8-O9 104°; S2 on C5 axial; C8 on C7 equatorial; C18 on C11 equatorial; C13 on C12 equatorial | 0.021 |
| 4 | C1-S2-C5-C6 -178°; C6-C7-C8-O9 140° | 0.025 |
| 5 | C1-S2-C5-C6 -50°; C6-C7-C8-O9 106°; S2 on C5 axial; C8 on C7 equatorial; C18 on C11 equatorial; C13 on C12 equatorial | 0.066 |

## CS(=O)(=O)[C@@H]1C[C@@H](C=O)N[C@@H]2[C@H]1CCCCN[C@@H]2C#N

| conformer | shape | relative energy (eV) |
| --- | --- | --- |
| 1 | C1-S2-C5-C6 -73°; C6-C7-C8-O9 -9°; S2 on C5 axial; C8 on C7 equatorial; C18 on C11 equatorial; C13 on C12 axial | 0.000 |
| 2 | C1-S2-C5-C6 -165°; C6-C7-C8-O9 103°; S2 on C5 axial; C8 on C7 equatorial; C18 on C11 equatorial; C13 on C12 axial | 0.076 |
| 3 | C1-S2-C5-C6 -75°; C6-C7-C8-O9 106°; S2 on C5 axial; C8 on C7 equatorial; C18 on C11 equatorial; C13 on C12 axial | 0.076 |
| 4 | C1-S2-C5-C6 -161°; C6-C7-C8-O9 103°; S2 on C5 axial; C8 on C7 equatorial; C18 on C11 equatorial; C13 on C12 axial | 0.086 |
| 5 | C1-S2-C5-C6 -173°; C6-C7-C8-O9 116°; hydrogen bond N10-H···O9 2.20 Å | 0.114 |

## CS(=O)(=O)[C@@H]1C[C@@H](C[C@H]2CCCc3ncnnc32)CN1

| conformer | shape | relative energy (eV) |
| --- | --- | --- |
| 1 | C1-S2-C5-C6 44°; C6-C7-C8-C9 -62°; C7-C8-C9-C10 173° | 0.000 |
| 2 | C1-S2-C5-C6 46°; C6-C7-C8-C9 -55°; C7-C8-C9-C10 170° | 0.042 |
| 3 | C1-S2-C5-C6 -173°; C6-C7-C8-C9 -62°; C7-C8-C9-C10 -54° | 0.043 |
| 4 | C1-S2-C5-C6 -174°; C6-C7-C8-C9 177°; C7-C8-C9-C10 60° | 0.052 |
| 5 | C1-S2-C5-C6 -174°; C6-C7-C8-C9 176°; C7-C8-C9-C10 60° | 0.056 |

## CS(=O)(=O)[C@@H]1C[C@H](C[C@H]2CCCc3ncnnc32)CN1

| conformer | shape | relative energy (eV) |
| --- | --- | --- |
| 1 | C1-S2-C5-C6 174°; C6-C7-C8-C9 -63°; C7-C8-C9-C10 125° | 0.000 |
| 2 | C1-S2-C5-C6 175°; C6-C7-C8-C9 60°; C7-C8-C9-C10 58° | 0.018 |
| 3 | C1-S2-C5-C6 -82°; C6-C7-C8-C9 82°; C7-C8-C9-C10 -63° | 0.047 |
| 4 | C1-S2-C5-C6 174°; C6-C7-C8-C9 171°; C7-C8-C9-C10 -62° | 0.055 |
| 5 | C1-S2-C5-C6 -174°; C6-C7-C8-C9 -179°; C7-C8-C9-C10 174° | 0.065 |

## CS(=O)(=O)[C@@H]1C[C@@H](CN)CC[C@@H]1C(=O)O

| conformer | shape | relative energy (eV) |
| --- | --- | --- |
| 1 | C1-S2-C5-C6 -123°; C6-C7-C8-N9 -58°; C7-C8-N9-H25 -59°; C11-C12-C13-O14 -161°; C12-C13-O15-H32 179°; S2 on C5 axial; C8 on C7 equatorial; C13 on C12 equatorial | 0.000 |
| 2 | C1-S2-C5-C6 -124°; C6-C7-C8-N9 62°; C7-C8-N9-H25 -165°; C11-C12-C13-O14 -161°; C12-C13-O15-H32 179°; S2 on C5 axial; C8 on C7 equatorial; C13 on C12 equatorial | 0.015 |
| 3 | C1-S2-C5-C6 -125°; C6-C7-C8-N9 -63°; C7-C8-N9-H25 64°; C11-C12-C13-O14 -161°; C12-C13-O15-H32 178°; S2 on C5 axial; C8 on C7 equatorial; C13 on C12 equatorial | 0.016 |
| 4 | C1-S2-C5-C6 -113°; C6-C7-C8-N9 -58°; C7-C8-N9-H25 -60°; C11-C12-C13-O14 20°; C12-C13-O15-H32 -178°; S2 on C5 axial; C8 on C7 equatorial; C13 on C12 equatorial | 0.066 |
| 5 | C1-S2-C5-C6 -116°; C6-C7-C8-N9 62°; C7-C8-N9-H25 -61°; C11-C12-C13-O14 20°; C12-C13-O15-H32 -178°; S2 on C5 axial; C8 on C7 equatorial; C13 on C12 equatorial | 0.130 |